## Calculated conformers (isolated molecules, atoms numbered as in the SMILES, hydrogens last, from a machine-learned potential, ±0.1 kcal/mol)

### CC(=O)O/C(CCC#N)=N/O

conformer,shape,energy above the lowest (kcal/mol)
1,C1-C2-O4-C5 -179°; C2-O4-C5-C6 65°; O4-C5-C6-C7 -117°; C5-C6-C7-C8 -177°; C5-N10-O11-H19 178°,0.00
2,C1-C2-O4-C5 175°; C2-O4-C5-C6 -67°; O4-C5-C6-C7 -95°; C5-C6-C7-C8 65°; C5-N10-O11-H19 178°,0.76
3,C1-C2-O4-C5 -178°; C2-O4-C5-C6 74°; O4-C5-C6-C7 94°; C5-C6-C7-C8 -178°; C5-N10-O11-H19 -177°,1.06
4,C1-C2-O4-C5 -178°; C2-O4-C5-C6 -69°; O4-C5-C6-C7 -20°; C5-C6-C7-C8 -60°; C5-N10-O11-H19 -177°,1.34

### CC(=O)O/C(CCC#N)=N\O

conformer,shape,energy above the lowest (kcal/mol)
1,C1-C2-O4-C5 -179°; C2-O4-C5-C6 -103°; O4-C5-C6-C7 64°; C5-C6-C7-C8 -71°; C5-N10-O11-H19 -178°,0.00
2,C1-C2-O4-C5 175°; C2-O4-C5-C6 -69°; O4-C5-C6-C7 -56°; C5-C6-C7-C8 70°; C5-N10-O11-H19 -179°,0.58
3,C1-C2-O4-C5 -171°; C2-O4-C5-C6 -101°; O4-C5-C6-C7 -178°; C5-C6-C7-C8 180°; C5-N10-O11-H19 -178°,0.79
4,C1-C2-O4-C5 -167°; C2-O4-C5-C6 -109°; O4-C5-C6-C7 68°; C5-C6-C7-C8 -178°; C5-N10-O11-H19 -178°,0.88
5,C1-C2-O4-C5 179°; C2-O4-C5-C6 70°; O4-C5-C6-C7 -129°; C5-C6-C7-C8 -179°; C5-N10-O11-H19 179°,1.94